**Calculated conformers (gas phase, atoms numbered as in the SMILES, hydrogens last, from a machine-learned potential, ±0.1 kcal/mol)**

CP(C)CO[C@@H](O)c1cccc(Cl)c1

conformer: shape, energy above the lowest (kcal/mol)
1: C1-P2-C4-O5 53°; P2-C4-O5-C6 -175°; C4-O5-C6-O7 68°; O5-C6-O7-H24 67°; O5-C6-C8-C9 24°, 0.00
2: C1-P2-C4-O5 52°; P2-C4-O5-C6 -167°; C4-O5-C6-O7 -62°; O5-C6-O7-H24 -62°; O5-C6-C8-C9 52°, 0.61
3: C1-P2-C4-O5 48°; P2-C4-O5-C6 162°; C4-O5-C6-O7 -66°; O5-C6-O7-H24 -59°; O5-C6-C8-C9 -124°, 0.70
4: C1-P2-C4-O5 52°; P2-C4-O5-C6 109°; C4-O5-C6-O7 69°; O5-C6-O7-H24 66°; O5-C6-C8-C9 -166°, 0.81
5: C1-P2-C4-O5 177°; P2-C4-O5-C6 79°; C4-O5-C6-O7 69°; O5-C6-O7-H24 67°; O5-C6-C8-C9 -163°, 0.84

CP(C)CO[C@@H]1CCC[C@@H]1[N+](=O)[O-]

1: C1-P2-C4-O5 52°; P2-C4-O5-C6 -179°; C4-O5-C6-C7 -168°; C9-C10-N11-O12 -33°, 0.00
2: C1-P2-C4-O5 51°; P2-C4-O5-C6 -173°; C4-O5-C6-C7 -84°; C9-C10-N11-O12 -5°, 0.70
3: C1-P2-C4-O5 -52°; P2-C4-O5-C6 -178°; C4-O5-C6-C7 -88°; C9-C10-N11-O12 -178°, 0.79
4: C1-P2-C4-O5 -68°; P2-C4-O5-C6 -74°; C4-O5-C6-C7 -88°; C9-C10-N11-O12 -176°, 2.12

CP(C)CO[C@@H]1CCC[C@H]1[N+](=O)[O-]

1: C1-P2-C4-O5 -48°; P2-C4-O5-C6 -179°; C4-O5-C6-C7 -168°; C9-C10-N11-O12 -131°, 0.00
2: C1-P2-C4-O5 53°; P2-C4-O5-C6 -173°; C4-O5-C6-C7 -166°; C9-C10-N11-O12 -132°, 0.06
3: C1-P2-C4-O5 51°; P2-C4-O5-C6 -173°; C4-O5-C6-C7 -71°; C9-C10-N11-O12 -130°, 0.84
4: C1-P2-C4-O5 -174°; P2-C4-O5-C6 -178°; C4-O5-C6-C7 -168°; C9-C10-N11-O12 -139°, 1.08
5: C1-P2-C4-O5 174°; P2-C4-O5-C6 180°; C4-O5-C6-C7 -169°; C9-C10-N11-O12 49°, 1.16